**Geometry and vibrations, calculated (isolated molecules, Å, at the energy minimum)**

C#C[C@@H]1CC[C@@]2(C(=O)CN)SCC[C@H](N(C)C)C[C@H]12, C15H24N2OS

43
C#C[C@@H]1CC[C@@]2(C(=O)CN)SCC[C@H](N(C)C)C[C@H]12
C 2.2891 -0.6873 -3.3820
N 1.8827 -1.5167 -2.2655
H 3.0616 -1.2075 -3.9479
O -0.0570 -0.3876 1.9944
C -1.1681 -0.0671 1.6333
C -1.4379 0.5679 0.2749
H 2.7060 -2.3933 -0.5495
H -3.1368 1.7071 1.1144
H -2.6751 2.1247 -0.5314
C 0.0674 2.5011 0.2496
H 1.4385 -0.5167 -4.0408
H -2.5052 0.6626 3.0817
H -1.5725 3.8884 0.7606
S -2.3703 -0.6114 -0.7383
H 0.2980 3.2443 -0.5152
H 0.4485 -3.0447 -1.0688
H 2.9268 2.4669 2.6404
H -0.6381 1.4221 -1.4413
C 1.1927 2.4765 1.1799
C -1.2693 2.8623 0.9568
C 1.0034 0.2888 -0.7519
C 3.0134 -1.7738 -1.3899
C -2.3538 -0.2918 2.5552
C 0.7062 -0.9852 -1.5630
H 1.6938 0.9184 -1.3210
H 0.5028 -1.9882 0.3332
H 1.5039 0.0295 0.1787
C -2.2870 1.8388 0.4483
C 2.1152 2.4789 1.9564
H -2.6739 -1.3996 4.2397
C -0.2181 1.1477 -0.4684
H -1.1136 -1.3537 3.7450
H 2.6987 0.2894 -3.0833
H 3.7768 -2.3143 -1.9485
H -3.2473 -0.4835 1.9630
H 3.4710 -0.8565 -0.9926
H -1.1431 2.7584 2.0346
H -1.7197 -2.6682 0.3085
C 0.1093 -2.0844 -0.6771
C -1.4205 -2.1551 -0.6049
N -2.0732 -1.4161 3.4287
H -1.8114 -2.7294 -1.4458
H -0.0138 -0.7416 -2.3504

Harmonic vibrations (cm^-1): 21, 49, 64, 79, 82, 96, 106, 138, 158, 162, 210, 212, 220, 237, 252, 258, 262, 278, 282, 320, 343, 362, 372, 410, 445, 453, 477, 490, 498, 534, 558, 598, 628, 638, 649, 676, 696, 759, 782, 808, 842, 860, 863, 896, 919, 933, 946, 982, 1008, 1029, 1034, 1043, 1051, 1071, 1078, 1089, 1094, 1116, 1122, 1131, 1144, 1156, 1190, 1201, 1213, 1220, 1224, 1256, 1259, 1265, 1276, 1289, 1310, 1316, 1321, 1329, 1337, 1347, 1362, 1376, 1394, 1412, 1418, 1430, 1444, 1470, 1480, 1485, 1490, 1494, 1504, 1504, 1508, 1511, 1514, 1526, 1638, 1758, 2170, 2946, 2953, 2960, 3012, 3024, 3031, 3045, 3050, 3054, 3055, 3061, 3066, 3074, 3093, 3095, 3114, 3115, 3117, 3120, 3124, 3124, 3462, 3510, 3605
Zero-point energy: 10.174 eV
Entropy at 298.15 K (vibrations below 60 cm^-1 counted as 60): 603.6 J/(mol K)
Rotational constants (GHz): 0.449, 0.302, 0.249

C#C[C@@H]1CC[C@]2(C(=O)CN)SCC[C@@H](N(C)C)C[C@@H]12, C15H24N2OS

43
C#C[C@@H]1CC[C@]2(C(=O)CN)SCC[C@@H](N(C)C)C[C@@H]12
C 1.0009 -0.5551 1.4575
C -0.1970 1.1459 -0.0372
H -2.7460 2.0417 0.0141
C -1.3534 -0.6534 -1.4835
C -1.2616 -1.7787 1.6056
H -1.8084 3.3825 -1.7232
H -1.5419 -2.1484 -3.4127
S -2.2698 -0.3358 1.1360
H 3.8619 -0.2651 3.1912
N 2.3051 -0.9568 2.0003
C 0.1805 -1.8074 1.1191
H -1.7779 -2.6811 1.2784
H -3.4104 -1.2347 -1.3769
H 1.5848 5.2939 -0.1192
C 2.9751 0.1268 2.6940
H 3.2974 0.9433 2.0316
H -1.5668 2.0012 -2.7848
C -1.5107 2.3374 -1.7513
H 1.8551 1.1536 0.4505
C -1.4793 0.3470 -0.3445
C 0.5848 3.3767 -0.8031
H -2.8982 -3.0259 -3.1384
C 1.0909 0.3963 0.2573
H 2.3116 0.5410 3.4520
H 2.6809 -2.3491 0.4791
H -1.2793 -1.7667 2.6959
C -2.4576 -1.6724 -1.6746
H 0.2083 -2.0011 0.0448
H 0.4972 -0.0298 2.2755
C 3.1880 -1.5419 1.0056
H 0.5394 1.6706 -1.9938
H 4.0587 -1.9608 1.5084
H -2.2531 -2.4732 -0.9505
H -3.2897 1.0930 -1.3685
H 3.5443 -0.8159 0.2615
H 0.6545 -2.6622 1.6049
H 1.4025 -0.1563 -0.6301
C 1.1154 4.3950 -0.4324
O -0.4186 -0.6138 -2.2566
C -0.0657 2.1380 -1.2182
H -0.4548 1.7339 0.8491
C -2.4080 1.4748 -0.8556
N -2.4889 -2.1073 -3.0576

Harmonic vibrations (cm^-1): 34, 53, 70, 75, 91, 109, 132, 145, 153, 159, 195, 224, 232, 238, 245, 255, 257, 269, 293, 302, 336, 365, 375, 408, 438, 454, 468, 481, 511, 526, 562, 584, 636, 642, 645, 655, 685, 744, 784, 796, 849, 855, 879, 908, 931, 961, 968, 975, 1000, 1032, 1047, 1053, 1060, 1071, 1074, 1082, 1096, 1111, 1121, 1128, 1137, 1156, 1185, 1195, 1202, 1217, 1230, 1242, 1256, 1260, 1261, 1288, 1310, 1322, 1326, 1332, 1336, 1346, 1357, 1375, 1390, 1405, 1418, 1431, 1444, 1471, 1482, 1488, 1490, 1493, 1494, 1504, 1505, 1508, 1516, 1527, 1639, 1749, 2167, 2954, 2964, 2976, 3019, 3026, 3038, 3039, 3046, 3047, 3069, 3074, 3075, 3081, 3083, 3084, 3093, 3098, 3107, 3116, 3119, 3131, 3463, 3512, 3609
Zero-point energy: 10.173 eV
Entropy at 298.15 K (vibrations below 60 cm^-1 counted as 60): 601.1 J/(mol K)
Rotational constants (GHz): 0.400, 0.315, 0.231

C#C[C@@H]1CC[C@@]2(C(=O)OC)C[C@@]2(C(N)=O)[C@@H]1C(C)=O, C14H17NO4

36
C#C[C@@H]1CC[C@@]2(C(=O)OC)C[C@@]2(C(N)=O)[C@@H]1C(C)=O
C -0.6095 -1.7567 1.0544
H -1.7559 4.7552 -0.5986
H 1.9612 -0.8925 1.1614
N -1.8914 1.0819 1.1784
H -2.4803 -2.7012 0.7867
C -1.4954 -2.9598 1.1827
H -1.1061 -3.7793 0.5808
H -0.1178 5.0660 0.0476
O -2.8268 0.5834 -0.8235
H -0.9026 -1.8599 -1.0570
C -0.4858 0.1717 -0.5906
C 2.1908 -0.8247 0.0994
C -0.9471 4.3655 0.0084
H -1.2895 4.1559 1.0189
H 3.2037 -1.1992 -0.0433
C 0.6986 1.1428 -0.5903
H 2.6638 0.7364 -1.3033
C -1.8483 0.6338 -0.1031
H -0.6712 1.5185 -2.3130
H 1.3772 -1.5772 -1.7416
H -1.5811 -3.2535 2.2241
C -0.2508 -1.3201 -0.3661
H -1.1332 0.8618 1.8021
C -0.0228 0.7808 -1.8686
O 1.0338 2.9403 0.9513
O -0.5429 3.1501 -0.6288
C 2.1113 0.6241 -0.3676
H 0.5244 0.1597 -2.5635
C 1.2153 -1.7187 -0.6696
O -0.2115 -1.1396 2.0214
H 1.8521 -5.3160 0.0855
H -2.8024 1.2436 1.5705
C 1.4496 -3.1345 -0.3842
C 1.6593 -4.2948 -0.1324
H 2.5910 1.2627 0.3710
C 0.4404 2.4938 0.0006

Harmonic vibrations (cm^-1): 44, 47, 61, 75, 82, 90, 118, 138, 154, 165, 182, 196, 211, 233, 246, 256, 278, 302, 318, 360, 387, 408, 434, 461, 494, 497, 521, 538, 548, 581, 611, 650, 654, 658, 669, 722, 783, 787, 806, 832, 871, 898, 920, 930, 962, 993, 1004, 1022, 1045, 1061, 1066, 1084, 1109, 1122, 1138, 1180, 1185, 1196, 1204, 1218, 1229, 1258, 1304, 1315, 1322, 1342, 1364, 1378, 1399, 1401, 1408, 1414, 1470, 1478, 1485, 1491, 1496, 1500, 1504, 1506, 1634, 1753, 1765, 1780, 2171, 3035, 3036, 3037, 3052, 3065, 3069, 3112, 3115, 3125, 3148, 3148, 3166, 3180, 3250, 3460, 3568, 3703
Zero-point energy: 7.950 eV
Entropy at 298.15 K (vibrations below 60 cm^-1 counted as 60): 589.4 J/(mol K)
Rotational constants (GHz): 0.686, 0.311, 0.264

C#C[C@@H]1CC[C@@]2(C(F)F)CN[C@@H]3CCC[C@@H]3C[C@H]12, C15H21F2N

39
C#C[C@@H]1CC[C@@]2(C(F)F)CN[C@@H]3CCC[C@@H]3C[C@H]12
H 0.4151 -0.4711 -4.4030
H -2.2562 -0.0289 -3.0190
C 0.8594 0.1645 0.7380
H -0.4037 2.4714 -0.0751
H 0.6240 2.5813 2.0113
H 0.0453 1.5876 -2.0503
H 0.8561 0.2017 3.8832
C 2.0161 -2.6628 2.6826
H -2.3590 1.2843 -1.2948
C 0.4428 -0.5144 -1.6768
H 2.0776 1.4102 3.5160
N -1.5398 0.8629 -0.8808
C 0.1838 1.6833 2.4521
H -1.0542 -1.4300 -4.5634
H -0.8729 -2.1414 -2.1961
C -1.2474 0.3181 -3.2563
C 1.2751 0.8123 3.0886
C -0.4009 0.8411 1.3140
C 1.9009 -1.5084 2.3527
C 1.7988 -0.1075 1.9519
H 1.3597 0.9652 0.1796
H -1.9717 2.1656 0.6826
H 2.0992 -3.6778 2.9811
H -1.3375 1.1795 -3.9165
C -1.4394 -0.1429 1.8305
C -0.5413 0.6660 -1.9305
H 2.8045 0.2034 1.6634
H 1.4874 -1.6572 -0.2111
F -0.9199 -1.0119 2.7381
H 1.4199 -0.1664 -2.0310
F -2.4314 0.5401 2.4802
C -0.0172 -1.6168 -2.6308
H -0.5700 2.0032 3.1688
C 0.6272 -0.9852 -0.2382
C -1.0988 1.6812 0.2445
H 0.7620 -2.3527 -2.8272
H -1.9087 -0.7141 1.0351
C -0.4604 -0.8419 -3.8657
H -0.2245 -1.5915 0.0726

Harmonic vibrations (cm^-1): 39, 61, 70, 87, 106, 167, 180, 200, 232, 245, 256, 268, 286, 298, 331, 357, 384, 468, 495, 497, 524, 543, 548, 583, 590, 617, 631, 633, 650, 714, 770, 782, 797, 818, 844, 871, 893, 914, 939, 946, 962, 982, 1004, 1019, 1038, 1049, 1063, 1072, 1090, 1104, 1116, 1129, 1138, 1149, 1161, 1180, 1194, 1212, 1213, 1226, 1249, 1258, 1268, 1285, 1298, 1313, 1319, 1331, 1334, 1340, 1346, 1353, 1359, 1364, 1373, 1382, 1386, 1405, 1411, 1418, 1436, 1487, 1490, 1494, 1496, 1501, 1504, 1512, 1513, 2169, 2949, 2956, 2988, 3001, 3029, 3034, 3037, 3043, 3046, 3048, 3081, 3087, 3089, 3096, 3098, 3107, 3112, 3138, 3140, 3464, 3543
Zero-point energy: 9.250 eV
Entropy at 298.15 K (vibrations below 60 cm^-1 counted as 60): 527.0 J/(mol K)
Rotational constants (GHz): 0.663, 0.331, 0.272

C#C[C@@H]1CC[C@@]2(C(F)F)CN[C@H]3CCC[C@@H]3C[C@@H]12, C15H21F2N

39
C#C[C@@H]1CC[C@@]2(C(F)F)CN[C@H]3CCC[C@@H]3C[C@@H]12
C -1.0021 1.1694 -2.8765
H -0.6700 -1.8071 0.0206
H 2.5636 -0.4696 2.6901
H -3.1844 1.2005 -2.8220
C 1.6482 -0.3524 0.7100
H -3.2318 -2.5050 3.3040
F 3.8827 0.1628 1.3462
C -2.4186 -2.2788 2.6604
H 2.9462 -2.1297 0.7195
H 2.8968 0.1932 -0.9211
C -1.2242 0.7940 -0.5421
H 1.9366 1.5332 -0.3107
H 1.1165 -2.6548 2.3208
C -0.3611 -1.7179 1.0642
C -2.3331 1.7823 -0.8939
C -0.7312 0.8377 0.8925
C 2.5930 0.1429 1.7877
H -2.4723 2.7983 -2.8299
H 0.1756 2.1554 -1.3779
C 1.9239 -1.8533 0.4627
H -1.1393 0.1453 -3.2287
C 1.9048 0.4659 -0.5620
H 1.7803 -2.0476 -0.6007
H -3.2927 1.5067 -0.4592
H -0.2368 1.7956 1.0806
H -2.0723 2.7714 -0.5102
H -0.5149 1.7327 -3.6719
H 0.7072 -3.6266 0.9072
N 0.9377 0.2048 -1.6242
F 2.2927 1.4238 2.1486
H 0.3162 -0.2185 2.3909
H -1.5941 0.7977 1.5629
C 0.2031 -0.3024 1.3042
C -2.3520 1.7891 -2.4409
C 0.8656 -2.6091 1.2588
H -1.5913 -0.2111 -0.7736
C -1.4941 -2.0331 1.9251
H 1.4056 0.2820 -2.5167
C -0.1802 1.1324 -1.5950

Harmonic vibrations (cm^-1): 32, 65, 91, 97, 102, 120, 172, 177, 194, 232, 252, 277, 296, 305, 332, 362, 411, 430, 446, 497, 509, 545, 550, 572, 587, 627, 644, 645, 647, 698, 733, 778, 802, 832, 852, 860, 910, 920, 942, 964, 982, 994, 1005, 1014, 1029, 1047, 1066, 1087, 1099, 1106, 1119, 1127, 1137, 1148, 1173, 1178, 1199, 1214, 1220, 1241, 1249, 1265, 1272, 1279, 1286, 1312, 1319, 1328, 1333, 1338, 1339, 1356, 1366, 1368, 1381, 1385, 1389, 1412, 1415, 1423, 1444, 1485, 1490, 1495, 1496, 1502, 1505, 1510, 1522, 2169, 2903, 2991, 3003, 3020, 3024, 3040, 3043, 3044, 3056, 3062, 3064, 3068, 3079, 3089, 3089, 3099, 3106, 3117, 3118, 3464, 3536
Zero-point energy: 9.246 eV
Entropy at 298.15 K (vibrations below 60 cm^-1 counted as 60): 530.0 J/(mol K)
Rotational constants (GHz): 0.529, 0.359, 0.270

C#C[C@@H]1CC[C@]2(C(F)F)CN[C@@H]3CCC[C@@H]3C[C@@H]12, C15H21F2N

39
C#C[C@@H]1CC[C@]2(C(F)F)CN[C@@H]3CCC[C@@H]3C[C@@H]12
H 3.6190 1.7285 1.4696
H 1.5694 1.4617 -2.4733
H -1.3913 -2.2082 4.2325
H 0.3944 -0.2887 -3.0372
C -2.0207 -0.9808 0.7697
H 1.6108 1.5690 2.8809
C -1.3756 -1.8435 -1.4541
C 2.8054 0.4116 -0.0310
C 1.6457 0.9827 1.9636
H -1.8606 -2.0155 -2.4129
H 0.8188 2.7253 1.0024
H 1.2111 0.0060 2.1922
H 2.2471 2.3635 -0.6380
C -2.3112 -2.1059 -0.2578
H -1.5127 1.6107 -1.8836
H -0.5099 -2.5069 -1.4029
H 1.1637 -0.9678 -1.6114
C -0.7801 -0.2453 0.2216
F -1.9752 0.2817 -3.2803
H 3.6295 0.0393 1.9715
H 2.4240 -0.6106 -0.0682
C -0.8734 -0.4009 -1.3069
H -1.2086 1.8681 0.2007
C 0.4905 -0.1755 -1.9573
H 0.0836 -0.8524 0.5180
H -0.9798 1.1899 1.7919
H 3.6878 0.4626 -0.6694
C 0.8541 1.6495 0.8208
C -0.5960 1.1659 0.7677
F -3.0928 0.4850 -1.4184
C -1.5728 -1.8567 3.2474
C 3.0626 0.7894 1.4222
C -1.7970 -1.4620 2.1295
H -3.3546 -2.0675 -0.5606
C 1.7266 1.4208 -0.4558
C -1.8391 0.5774 -1.9534
H -2.8587 -0.2844 0.7890
H -2.1289 -3.0849 0.1792
N 0.9948 1.1688 -1.6980

Harmonic vibrations (cm^-1): 40, 55, 78, 82, 101, 150, 168, 176, 222, 246, 257, 275, 313, 317, 364, 390, 412, 443, 454, 502, 517, 547, 562, 581, 585, 615, 637, 644, 645, 659, 739, 772, 788, 815, 853, 872, 896, 908, 939, 952, 961, 991, 1001, 1017, 1032, 1035, 1071, 1075, 1080, 1091, 1100, 1128, 1140, 1152, 1162, 1176, 1199, 1205, 1220, 1229, 1247, 1253, 1264, 1277, 1311, 1313, 1323, 1326, 1328, 1334, 1342, 1351, 1354, 1363, 1378, 1384, 1386, 1406, 1416, 1428, 1436, 1492, 1493, 1498, 1500, 1503, 1510, 1515, 1517, 2167, 3000, 3004, 3025, 3030, 3033, 3038, 3045, 3046, 3051, 3076, 3080, 3081, 3088, 3094, 3096, 3106, 3111, 3132, 3143, 3462, 3564
Zero-point energy: 9.259 eV
Entropy at 298.15 K (vibrations below 60 cm^-1 counted as 60): 527.8 J/(mol K)
Rotational constants (GHz): 0.554, 0.400, 0.281